Electron affinities of radicals, computed (gas phase, 298.15 K, from a machine-learned potential, ±1.8 kJ/mol):

radical: anion, electron affinity (kJ/mol)
- [CH2]C(=O)C(O)F: [CH2-]C(=O)C(O)F, 252
- CC(=O)[C](O)F: CC(=O)[C-](O)F, 134
- CC(=O)C([O])F: CC(=O)C([O-])F, 299